Windmill cut from gold, Au44, computed

Root-mean-square spreads of the atoms along three axes (Å): as cut 5.0 × 3.8 × 1.4, relaxed 3.6 × 2.6 × 1.7

Energy released: 25.2 eV, error not measured